## Computed reaction energies (isolated molecules, 298.15 K, machine-learned potential, ±1 kcal/mol)

reaction: reaction enthalpy (kcal/mol) | Gibbs energy of reaction (kcal/mol) | log10 K
- O=C(Cc1ccc(C(F)(F)F)cc1)c1cccs1 + C → CCc1ccc(C(F)(F)F)cc1 + O=Cc1cccs1: 8.4 | 5.1 | -3.7